Bond dissociation enthalpy by substituent (computed, gas phase, 298.15 K, from a machine-learned potential, ±0.4 kcal/mol)

substituent: molecule, product, bond dissociation enthalpy (kcal/mol)
- fluoro: COC(=O)C(O)F, COC(=O)[C](O)F + [H], 91.5
- vinyl: C=CC(O)C(=O)OC, C=C[C](O)C(=O)OC + [H], 72.7
- amino: COC(=O)C(N)O, COC(=O)[C](N)O + [H], 78.3
- benzyl: COC(=O)C(O)Cc1ccccc1, COC(=O)[C](O)Cc1ccccc1 + [H], 83.9
- acetyl: COC(=O)C(O)C(C)=O, COC(=O)[C](O)C(C)=O + [H], 77.3

- ethyl: CCCC(O)CO, CCC[CH]CO + [OH], 97.6
- nitro: O=[N+]([O-])CC(O)CO, O=[N+]([O-])C[CH]CO + [OH], 96.8
- fluoro: OCC(O)CF, OC[CH]CF + [OH], 98.2
- H: CC(O)CO, C[CH]CO + [OH], 97.4
- hydroxy: OCC(O)CO, OC[CH]CO + [OH], 99.1

- methoxy: COCNC(=O)OCCc1ccccc1, COCN[C]=O + [O]CCc1ccccc1, 100.2
- nitro: O=C(NC[N+](=O)[O-])OCCc1ccccc1, O=[C]NC[N+](=O)[O-] + [O]CCc1ccccc1, 103.1
- acetamido: CC(=O)NCNC(=O)OCCc1ccccc1, CC(=O)NCN[C]=O + [O]CCc1ccccc1, 100.7
- acetyl: CC(=O)CNC(=O)OCCc1ccccc1, CC(=O)CN[C]=O + [O]CCc1ccccc1, 100.0
- hydroxymethyl: O=C(NCCO)OCCc1ccccc1, O=[C]NCCO + [O]CCc1ccccc1, 101.6